## Effects of one substituent (calculated, gas phase, 298.15 K, from a machine-learned potential, ±0.02 eV)

### Bond dissociation enthalpy

substituent: molecule, product, bond dissociation enthalpy (eV)
- methylthio: CSCNC(=O)NCC=O, CSCNC(=O)[N]CC=O + [H], 4.454
- isopropyl: CC(C)CNC(=O)NCC=O, CC(C)CNC(=O)[N]CC=O + [H], 4.477
- tert-butyl: CC(C)(C)CNC(=O)NCC=O, CC(C)(C)CNC(=O)[N]CC=O + [H], 4.482
- H: CNC(=O)NCC=O, CNC(=O)[N]CC=O + [H], 4.493
- methyl: CCNC(=O)NCC=O, CCNC(=O)[N]CC=O + [H], 4.495
- benzyl: O=CCNC(=O)NCCc1ccccc1, O=CC[N]C(=O)NCCc1ccccc1 + [H], 4.507
- amino: NCNC(=O)NCC=O, NCNC(=O)[N]CC=O + [H], 4.517
- vinyl: C=CCNC(=O)NCC=O, C=CCNC(=O)[N]CC=O + [H], 4.518
- phenyl: O=CCNC(=O)NCc1ccccc1, O=CC[N]C(=O)NCc1ccccc1 + [H], 4.522
- methoxycarbonyl: COC(=O)CNC(=O)NCC=O, COC(=O)CNC(=O)[N]CC=O + [H], 4.523
- methylsulfonyl: CS(=O)(=O)CNC(=O)NCC=O, CS(=O)(=O)CNC(=O)[N]CC=O + [H], 4.539
- aminomethyl: NCCNC(=O)NCC=O, NCCNC(=O)[N]CC=O + [H], 4.540
- formyl: O=CCNC(=O)NCC=O, O=CC[N]C(=O)NCC=O + [H], 4.549
- carbamoyl: NC(=O)CNC(=O)NCC=O, NC(=O)CNC(=O)[N]CC=O + [H], 4.555
- cyano: N#CCNC(=O)NCC=O, N#CCNC(=O)[N]CC=O + [H], 4.589
- hydroxy: O=CCNC(=O)NCO, O=CC[N]C(=O)NCO + [H], 4.591
- chloro: O=CCNC(=O)NCCl, O=CC[N]C(=O)NCCl + [H], 4.591
- dimethylamino: CN(C)CNC(=O)NCC=O, CN(C)CNC(=O)[N]CC=O + [H], 4.592
- hydroxymethyl: O=CCNC(=O)NCCO, O=CC[N]C(=O)NCCO + [H], 4.597
- fluoro: O=CCNC(=O)NCF, O=CC[N]C(=O)NCF + [H], 4.664

- mercapto: SCC=C=CC1CO1, [CH2]S + [CH]=C=CC1CO1, 3.101
- amino: NCC=C=CC1CO1, [CH2]N + [CH]=C=CC1CO1, 3.113
- methoxy: COCC=C=CC1CO1, [CH2]OC + [CH]=C=CC1CO1, 3.250
- bromo: BrCC=C=CC1CO1, [CH2]Br + [CH]=C=CC1CO1, 3.385
- 2-oxopropyl: CC(=O)CCC=C=CC1CO1, [CH2]CC(C)=O + [CH]=C=CC1CO1, 3.420
- H: CC=C=CC1CO1, [CH3] + [CH]=C=CC1CO1, 3.428

### Proton affinity

substituent: molecule, product, proton affinity (eV)
- H: CC(=O)C(=O)CS, CC(=O)C(=[OH+])CS, 8.338
- ethyl: CCCC(=O)C(=O)CS, CCCC(=O)C(=[OH+])CS, 8.441
- isopropyl: CC(C)CC(=O)C(=O)CS, CC(C)CC(=O)C(=[OH+])CS, 8.442
- 4-fluorophenyl: O=C(CS)C(=O)Cc1ccc(F)cc1, O=C(Cc1ccc(F)cc1)C(=[OH+])CS, 8.457
- dimethylphosphino: CP(C)CC(=O)C(=O)CS, CP(C)CC(=O)C(=[OH+])CS, 8.585
- 2-oxopropyl: CC(=O)CCC(=O)C(=O)CS, CC(=O)CCC(=O)C(=[OH+])CS, 8.955